## Bonds broken and formed (computed, isolated molecules, 298.15 K, bond dissociation enthalpies in kJ/mol, from a machine-learned potential, ±2 kJ/mol)

CCCC(C)C(N)=O + N -> CCCC(C)N + NC=O: ΔH 57 kJ/mol
  broken: C-C in CCCC(C)C(N)=O 360, N-H in N 449
  formed: C-N in CCCC(C)N 359, C-H in NC=O 393

CCCC(C)C=O + OO -> O + CCCC(C=O)CO: ΔH -262 kJ/mol
  broken: H-C in CCCC(C)C=O 424, O-O in OO 210
  formed: H-O in O 496, C-O in CCCC(C=O)CO 400